**Bond lengths and angles, calculated (gas phase, atoms numbered as in the SMILES, hydrogens last)**

FC(F)(F)OC1C[C@H]2CCC[C@@H]2C1:

bond	length (Å)
F1-C2	1.322
C2-F3	1.341
C2-F4	1.341
C2-O5	1.333
O5-C6	1.450
C6-C7	1.551
C7-C8	1.518
C8-C9	1.518
C9-C10	1.559
C10-C11	1.558
C11-C12	1.518
C12-C13	1.518
C13-C6	1.544
C12-C8	1.520

angle	value (degrees)
F1-C2-F3	108.2
F1-C2-F4	108.0
F1-C2-O5	108.6
F3-C2-F4	106.1
F3-C2-O5	113.1
F4-C2-O5	112.7
C2-O5-C6	115.5
O5-C6-C7	111.7
O5-C6-C13	107.3
C7-C6-C13	107.0
C6-C7-C8	103.0
C7-C8-C9	126.0
C7-C8-C12	102.7
C9-C8-C12	102.7

FC(F)(F)O[C@H]1C[C@@H]2CCC[C@@H]2C1:

bond	length (Å)
F1-C2	1.342
C2-F3	1.342
C2-F4	1.323
C2-O5	1.331
O5-C6	1.456
C6-C7	1.515
C7-C8	1.538
C8-C9	1.535
C9-C10	1.529
C10-C11	1.529
C11-C12	1.534
C12-C13	1.537
C13-C6	1.519
C12-C8	1.564

angle	value (degrees)
F1-C2-F3	106.0
F1-C2-F4	108.1
F1-C2-O5	113.2
F3-C2-F4	107.9
F3-C2-O5	112.7
F4-C2-O5	108.7
C2-O5-C6	115.7
O5-C6-C7	106.5
O5-C6-C13	109.8
C7-C6-C13	103.1
C6-C7-C8	104.9
C7-C8-C9	113.7
C7-C8-C12	105.3
C9-C8-C12	105.5